## Conformers, calculated (gas phase, atoms numbered as in the SMILES, hydrogens last, from a machine-learned potential, ±0.1 kcal/mol)

### N#Cc1ccc(CC(=O)SC[C@@H]2CO2)cc1

conformer,shape,energy above the lowest (kcal/mol)
1,C5-C6-C7-C8 -107°; C6-C7-C8-O9 -80°; C7-C8-S10-C11 -174°; C8-S10-C11-C12 86°; S10-C11-C12-C13 -99°,0.00
2,C5-C6-C7-C8 107°; C6-C7-C8-O9 78°; C7-C8-S10-C11 177°; C8-S10-C11-C12 89°; S10-C11-C12-C13 -98°,0.27
3,C5-C6-C7-C8 108°; C6-C7-C8-O9 79°; C7-C8-S10-C11 175°; C8-S10-C11-C12 -79°; S10-C11-C12-C13 -90°,0.36
4,C5-C6-C7-C8 108°; C6-C7-C8-O9 80°; C7-C8-S10-C11 176°; C8-S10-C11-C12 82°; S10-C11-C12-C13 143°,0.37

### COC[C@@H](O)[C@@H](O)c1ccc(C)cc1

conformer,shape,energy above the lowest (kcal/mol)
1,C1-O2-C3-C4 -174°; O2-C3-C4-O5 53°; C3-C4-O5-H21 -40°; C3-C4-C6-O7 -65°; C4-C6-O7-H23 -45°; hydrogen bond O5-H···O2 2.13 Å; hydrogen bond O7-H···O5 2.17 Å,0.00
2,C1-O2-C3-C4 180°; O2-C3-C4-O5 178°; C3-C4-O5-H21 175°; C3-C4-C6-O7 70°; C4-C6-O7-H23 -44°; hydrogen bond O7-H···O2 1.91 Å,1.35
3,C1-O2-C3-C4 175°; O2-C3-C4-O5 -180°; C3-C4-O5-H21 173°; C3-C4-C6-O7 -173°; C4-C6-O7-H23 171°; hydrogen bond O5-H···O7 2.19 Å,1.81
4,C1-O2-C3-C4 104°; O2-C3-C4-O5 -66°; C3-C4-O5-H21 95°; C3-C4-C6-O7 -71°; C4-C6-O7-H23 50°; hydrogen bond O5-H···O7 2.17 Å; hydrogen bond O7-H···O2 1.92 Å,2.00
5,C1-O2-C3-C4 -174°; O2-C3-C4-O5 60°; C3-C4-O5-H21 -49°; C3-C4-C6-O7 -174°; C4-C6-O7-H23 38°; hydrogen bond O7-H···O5 2.11 Å,2.29

### COC[C@@H](O)[C@H](O)c1ccc(C)cc1

conformer,shape,energy above the lowest (kcal/mol)
1,C1-O2-C3-C4 176°; O2-C3-C4-O5 -59°; C3-C4-O5-H21 44°; C3-C4-C6-O7 -177°; C4-C6-O7-H23 42°; hydrogen bond O5-H···O2 2.25 Å; hydrogen bond O7-H···O5 2.17 Å,0.00
2,C1-O2-C3-C4 178°; O2-C3-C4-O5 -73°; C3-C4-O5-H21 168°; C3-C4-C6-O7 -178°; C4-C6-O7-H23 174°; hydrogen bond O5-H···O7 2.18 Å,1.63
3,C1-O2-C3-C4 87°; O2-C3-C4-O5 -73°; C3-C4-O5-H21 169°; C3-C4-C6-O7 -177°; C4-C6-O7-H23 175°; hydrogen bond O5-H···O7 2.15 Å,1.79
4,C1-O2-C3-C4 177°; O2-C3-C4-O5 179°; C3-C4-O5-H21 69°; C3-C4-C6-O7 69°; C4-C6-O7-H23 -41°; hydrogen bond O7-H···O2 1.90 Å,2.14
5,C1-O2-C3-C4 -174°; O2-C3-C4-O5 52°; C3-C4-O5-H21 -39°; C3-C4-C6-O7 -71°; C4-C6-O7-H23 -44°; hydrogen bond O5-H···O2 2.11 Å; hydrogen bond O7-H···O5 2.14 Å,2.43

### O=[N+]([O-])c1ccc(C2CCCCC2)cc1

conformer,shape,energy above the lowest (kcal/mol)
1,O1-N2-C4-C5 -1°; C6-C7-C8-C9 118°; C7 on C8 equatorial,0.00
2,O1-N2-C4-C5 179°; C6-C7-C8-C9 54°,6.16
3,O1-N2-C4-C5 179°; C6-C7-C8-C9 34°,6.74
4,O1-N2-C4-C5 -1°; C6-C7-C8-C9 -121°,7.38

### N#CCON=O

conformer,shape,energy above the lowest (kcal/mol)
1,C2-C3-O4-N5 96°; C3-O4-N5-O6 -178°,0.00
2,C2-C3-O4-N5 180°; C3-O4-N5-O6 180°,1.40

### CN(c1ccccc1)[C@@H](CCc1nc(N)n[nH]1)c1nn[nH]n1

conformer,shape,energy above the lowest (kcal/mol)
1,C1-N2-C3-C4 26°; C1-N2-C9-C10 152°; N2-C9-C10-C11 -53°; C9-C10-C11-C12 -51°; C10-C11-C12-N13 -71°,0.00
2,C1-N2-C3-C4 25°; C1-N2-C9-C10 165°; N2-C9-C10-C11 -173°; C9-C10-C11-C12 60°; C10-C11-C12-N13 89°; hydrogen bond N17-H···N19 2.17 Å,0.59
3,C1-N2-C3-C4 170°; C1-N2-C9-C10 -68°; N2-C9-C10-C11 -161°; C9-C10-C11-C12 69°; C10-C11-C12-N13 -73°,0.69
4,C1-N2-C3-C4 32°; C1-N2-C9-C10 149°; N2-C9-C10-C11 -57°; C9-C10-C11-C12 -69°; C10-C11-C12-N13 67°,1.08
5,C1-N2-C3-C4 -9°; C1-N2-C9-C10 114°; N2-C9-C10-C11 -53°; C9-C10-C11-C12 -72°; C10-C11-C12-N13 54°,1.51